## Car of single atoms of Mg and O, Mg22O4, computed

Start (Å):
Mg (-7.58, -0.13, 0.01); Mg (-5.33, -0.02, 0.04); Mg (-3.18, -0.03, 0.00); Mg (-0.86, 0.04, 0.04); Mg (1.34, -0.04, 0.06); Mg (3.56, -0.03, -0.07); Mg (5.82, -0.08, -0.00); Mg (7.54, 0.44, -0.04); Mg (7.65, 2.73, 0.00); Mg (5.81, 2.99, -0.02); Mg (3.72, 3.39, -0.08); Mg (2.73, 5.34, -0.03); Mg (0.92, 6.03, 0.12); Mg (-1.40, 6.03, 0.00); Mg (-3.20, 5.68, -0.01); Mg (-4.17, 3.56, 0.07); Mg (-6.16, 3.00, -0.08); Mg (-7.65, 2.19, -0.01); O (-2.48, -2.32, -0.01); O (-6.64, -2.25, 0.05); O (-5.67, -4.06, -0.01); O (-3.53, -4.07, 0.03); Mg (6.71, -2.38, 0.03); Mg (2.31, -2.37, 0.03); Mg (3.44, -4.19, 0.09); Mg (5.56, -4.15, 0.04)

Relaxed: Mg22O4
Energy released: 1293 kcal/mol, ±2%

Relaxed positions (Å):
Mg -8.94 -0.61 -1.01
Mg -5.88 -1.37 -0.95
Mg -3.47 0.02 -0.46
Mg 0.15 -0.05 -0.17
Mg 2.75 1.18 -1.36
Mg 5.57 -0.16 -0.61
Mg 8.41 -0.61 0.58
Mg 11.60 -1.01 0.19
Mg 10.21 1.67 0.77
Mg 7.28 2.21 1.07
Mg 4.36 2.33 1.07
Mg 1.27 2.59 0.89
Mg -1.64 2.27 0.31
Mg -4.45 3.28 0.16
Mg -6.80 5.22 0.01
Mg -7.30 2.02 -0.26
Mg -9.68 4.42 -0.42
Mg -10.79 1.73 -0.85
O -1.60 0.56 -0.97
O -7.64 -1.91 -0.38
O -7.53 -1.58 -1.94
O -1.74 0.15 0.54
Mg 9.80 -3.38 0.21
Mg 2.81 -0.27 1.18
Mg 5.86 -0.45 2.22
Mg 6.66 -2.93 0.43

Heated to 2200 K, 1.5 ps at each temperature: Mg17O4 and 5 Mg


## Spiral of single atoms of C, C29

Start (Å):
C -0.30 0.68 0.07
C -1.25 -0.09 -0.02
C -0.96 -1.32 -0.06
C 0.08 -1.94 -0.05
C 1.42 -1.69 -0.03
C 2.35 -0.66 0.06
C 2.56 0.55 0.13
C 2.20 1.78 0.08
C 1.26 2.53 -0.09
C 0.07 3.13 0.09
C -1.33 3.12 -0.06
C -2.48 2.50 -0.06
C -3.35 1.45 -0.02
C -3.78 0.41 -0.00
C -3.88 -1.03 -0.07
C -3.48 -2.27 -0.02
C -2.58 -3.30 0.01
C -1.36 -3.97 -0.08
C -0.28 -4.44 0.08
C 1.14 -4.45 -0.03
C 2.41 -4.11 0.05
C 3.45 -3.33 0.07
C 4.40 -2.38 0.06
C 5.02 -0.95 0.08
C 5.07 0.16 0.05
C 4.98 1.48 -0.03
C 4.58 2.79 -0.03
C 3.80 3.84 -0.03
C 2.85 4.83 -0.21

Relaxed: C29
Energy released: 16.7 eV, ±2%


## Spiral of single atoms of O and Si, Si17O12

Start (Å):
Si (-0.44, 1.07, 0.01); Si (-1.84, -0.07, -0.11); Si (-1.40, -1.85, 0.00); O (0.20, -2.77, 0.06); O (1.96, -2.38, 0.05); O (3.29, -1.00, -0.01); Si (3.58, 0.86, -0.00); Si (2.99, 2.48, 0.01); Si (1.72, 3.81, -0.03); O (0.02, 4.47, -0.11); O (-1.72, 4.36, -0.00); O (-3.51, 3.46, -0.02); Si (-4.55, 2.03, -0.02); Si (-5.26, 0.35, -0.04); Si (-5.25, -1.33, 0.03); O (-4.72, -3.09, -0.05); Si (-3.62, -4.63, -0.05); Si (-2.07, -5.66, -0.03); Si (-0.33, -6.17, 0.05); Si (1.58, -6.23, 0.01); Si (3.32, -5.60, 0.04); Si (4.85, -4.47, -0.02); Si (6.06, -3.19, -0.04); O (6.90, -1.52, -0.04); O (7.08, 0.32, 0.07); O (7.02, 2.10, 0.02); Si (6.26, 3.89, 0.09); O (5.23, 5.28, -0.03); O (3.99, 6.68, 0.02)

Relaxed: Si17O12
Energy released: 1800 kcal/mol, ±2%


## Tree of single atoms of O and Si, Si6O6

Start (Å):
O (0.11, -0.00, -0.02); Si (0.09, 1.61, 0.04); O (-0.01, 3.06, -0.06); O (0.13, 4.67, -0.08); O (-0.01, 6.15, 0.01); Si (0.03, 7.68, 0.01); O (-3.32, 3.28, -0.01); Si (-1.58, 2.93, 0.07); Si (1.73, 2.90, 0.00); O (3.24, 3.25, 0.02); Si (-2.29, 6.07, -0.04); Si (2.29, 6.06, 0.05)

Relaxed: Si6O6
Energy released: 2502 kJ/mol, ±2%

Relaxed positions (Å):
O 0.55 0.16 -0.07
Si 0.12 1.62 -0.18
O -0.11 4.54 0.05
O 2.35 4.39 1.38
O -2.02 6.02 -0.78
Si -0.39 6.05 -0.72
O -2.69 3.84 0.39
Si -1.24 3.21 0.85
Si 1.39 3.63 0.26
O 2.40 4.20 -0.95
Si -3.37 5.11 -0.41
Si 3.43 4.91 0.18

Heated to 2200 K, 1.5 ps at each temperature: Si5O5 and SiO (silicon monoxide)